(MgO)5 clusters by shape (from a machine-learned potential, ±0.4 kcal/mol), computed:

| shape | neighbours per atom | length × width × height (Å) | energy above the lowest (kcal/mol) |
| --- | --- | --- | --- |
| flat sheet | 2.6 | 7.5 × 2.2 × 0.0 | 23.7 |
| irregular | 2.8 | 3.2 × 3.2 × 3.1 | 0.0 |
| flat ring | 2.0 | 5.7 × 5.7 × 0.0 | 29.6 |

Lowest (Å):
Mg -0.246 -0.936 2.022
O -1.995 0.265 -1.252
Mg -0.201 -0.106 -0.905
O 0.697 0.222 0.815
Mg -0.326 -2.868 0.371
O -1.785 -1.818 1.171
Mg -2.747 -0.768 -0.005
O 0.922 -2.451 1.779
Mg 1.751 -1.353 0.456
O 0.607 -1.898 -0.999